**Computed reaction enthalpies from bond strengths (isolated molecules, 298.15 K, bond dissociation enthalpies in kJ/mol, machine-learned potential, ±1.8 kJ/mol)**

O=CC=CCS + water (O) -> formic acid (O=CO) + C=CCS
Broken: C-C in O=CC=CCS 409, O-H in water (O) 496
Formed: C-O in formic acid (O=CO) 457, C-H in C=CCS 466
ΔH = 905 - 923 = -18 kJ/mol

OC=CCS + hydrogen chloride (Cl) -> SCC=CCl + water (O)
Broken: C-O in OC=CCS 462, Cl-H in hydrogen chloride (Cl) 431
Formed: C-Cl in SCC=CCl 399, O-H in water (O) 496
ΔH = 893 - 895 = -2 kJ/mol